# Computed reaction thermochemistry (isolated molecules, 298.15 K, from a machine-learned potential, ±0.03 eV)

reaction: type | heat of reaction (eV)
N#Cc1nsnc1F + water (O) ⇌ NC(=O)c1nsnc1F: addition of water to the C≡N bond | -1.023
N#Cc1nsnc1NN + methane (C) ⇌ hydrogen cyanide (C#N) + Cc1nsnc1NN: exchange of groups with methane | 0.117
N#Cc1nsnc1NN + water (O) ⇌ NNc1nsnc1C(N)=O: addition of water to the C≡N bond | -1.173
N#Cn1cccn1 + chlorine (ClCl) ⇌ N#Cn1ccc(Cl)n1 + hydrogen chloride (Cl): chlorination of the aromatic ring | -1.135
N#Cn1cccn1 + nitric acid (O[N+](=O)[O-]) ⇌ N#Cn1cc([N+](=O)[O-])cn1 + water (O): nitration of the aromatic ring with nitric acid | -1.016
N#Cn1cccn1 + water (O) ⇌ NC(=O)n1cccn1: addition of water to the C≡N bond | -1.742
N#Cn1cccn1 + nitric acid (O[N+](=O)[O-]) ⇌ N#Cn1nccc1[N+](=O)[O-] + water (O): nitration of the aromatic ring with nitric acid | -0.807
N#Cn1ccnn1 + water (O) ⇌ NC(=O)n1ccnn1: addition of water to the C≡N bond | -1.770
N#Cn1ccnn1 + chlorine (ClCl) ⇌ N#Cn1cc(Cl)nn1 + hydrogen chloride (Cl): chlorination of the aromatic ring | -1.051
N#Cn1ccnn1 + nitric acid (O[N+](=O)[O-]) ⇌ N#Cn1cc([N+](=O)[O-])nn1 + water (O): nitration of the aromatic ring with nitric acid | -0.865
N#Cn1ccnn1 + nitric acid (O[N+](=O)[O-]) ⇌ N#Cn1nncc1[N+](=O)[O-] + water (O): nitration of the aromatic ring with nitric acid | -0.684
N#Cn1cnc(F)c1 + chlorine (ClCl) ⇌ N#Cn1cc(F)nc1Cl + hydrogen chloride (Cl): chlorination of the aromatic ring | -1.081
N#Cn1cnc(F)c1 + nitric acid (O[N+](=O)[O-]) ⇌ N#Cn1cnc(F)c1[N+](=O)[O-] + water (O): nitration of the aromatic ring with nitric acid | -0.776
N#Cn1cnc(F)c1 + nitric acid (O[N+](=O)[O-]) ⇌ N#Cn1cc(F)nc1[N+](=O)[O-] + water (O): nitration of the aromatic ring with nitric acid | -0.752
N#Cn1cnnn1 + chlorine (ClCl) ⇌ N#Cn1nnnc1Cl + hydrogen chloride (Cl): chlorination of the aromatic ring | -0.998
N#Cn1cnnn1 + water (O) ⇌ NC(=O)n1cnnn1: addition of water to the C≡N bond | -1.817
N#Cn1cnnn1 + nitric acid (O[N+](=O)[O-]) ⇌ N#Cn1nnnc1[N+](=O)[O-] + water (O): nitration of the aromatic ring with nitric acid | -0.486